**Computed deprotonation enthalpies of CC(O)C=CC(=O)C#N (gas phase, 298.15 K, machine-learned potential, ±0.5 kcal/mol)**

ion formed: atom; deprotonation enthalpy (kcal/mol)
CC([O-])C=CC(=O)C#N: O; 353.7